## Tautomers (computed, gas phase, 298.15 K, machine-learned potential, ±3 kJ/mol)

tautomer A: tautomer B; ΔH (A to B) (kJ/mol); ΔG (A to B) (kJ/mol); B at equilibrium (%)
- COS(=O)(=O)c1cccc(C(=N)O)c1: COS(=O)(=O)c1cccc(C(N)=O)c1; -53.7; -53.0; >99